Tautomers, calculated (gas phase, 298.15 K, ±0.17 to 0.4 kcal/mol)

tautomer A: tautomer B, ΔH (A to B) (kcal/mol), ΔG (A to B) (kcal/mol)
- CSc1coc(O)n1: CSc1coc(=O)[nH]1, -9.7, -10.0
- NC=O: N=CO, 11.0, 11.6
- O=CCSC(=O)CO: OC=CSC(O)=CO, 19.3, 19.9
- O=CCSC(=O)CO: O=CCSC(O)C=O, 8.5, 9.5
- O=CCSC(=O)CO: O=CCSC(O)=CO, 11.5, 13.0
- O=CCSC(=O)CO: O=C(CO)SC=CO, 5.9, 6.4
- CC(=O)C1CNC(F)O1: C=C(O)C1CNC(F)O1, 9.5, 10.1
- CC(=O)C1CNC(F)O1: CC(O)=C1CNC(F)O1, 9.9, 9.9
- NCCOC(=O)C(N)S: NCCOC(O)=C(N)S, 21.4, 21.7
- NCCOC(=O)C(N)S: N=C(S)C(O)OCCN, 15.8, 16.8
- NCCOC(=O)C(N)S: NCCOC(O)C(N)=S, 5.8, 7.2
- O=CCNC(=O)OCF: OC=CN=C(O)OCF, 22.6, 23.2
- O=CCNC(=O)OCF: O=C(NC=CO)OCF, 5.0, 4.7
- O=CCNC(=O)OCF: O=CCN=C(O)OCF, 20.0, 20.7